Computed vibrations (gas phase, harmonic)

**C=C[C@]1([C@](O)(CO)NO)COC[C@H]2CCN[C@]21Cl, C11H19ClN2O4**

Frequencies (harmonic, cm-1): 73, 85, 94, 140, 145, 174, 179, 184, 211, 219, 232, 240, 260, 282, 304, 312, 328, 340, 350, 376, 380, 396, 416, 438, 466, 484, 518, 551, 592, 621, 645, 662, 675, 686, 789, 805, 858, 874, 878, 922, 932, 940, 949, 963, 985, 1000, 1012, 1022, 1033, 1066, 1074, 1082, 1103, 1115, 1141, 1162, 1185, 1198, 1206, 1211, 1216, 1242, 1255, 1267, 1295, 1315, 1322, 1339, 1347, 1360, 1368, 1383, 1403, 1406, 1412, 1426, 1448, 1453, 1459, 1497, 1518, 1520, 1521, 1528, 1539, 1675, 2988, 2996, 3025, 3064, 3067, 3084, 3086, 3108, 3126, 3140, 3153, 3172, 3206, 3245, 3492, 3573, 3727, 3783, 3805
Zero-point energy: 195.7 kcal/mol
Entropy at 298.15 K (vibrations below 60 cm^-1 counted as 60): 541.9 J/(mol K)
Rotational constants (GHz): 0.504, 0.389, 0.358

**C=C[C@]1([C@](O)(CO)NO)COC[C@@H]2CCN[C@@]21Cl, C11H19ClN2O4**

Frequencies (harmonic, cm-1): 62, 73, 99, 116, 123, 155, 167, 174, 191, 208, 234, 246, 248, 264, 282, 294, 326, 348, 352, 366, 379, 413, 429, 448, 458, 489, 535, 536, 560, 604, 620, 671, 710, 727, 769, 810, 813, 869, 910, 941, 942, 951, 954, 972, 995, 1020, 1024, 1034, 1056, 1066, 1082, 1088, 1093, 1116, 1124, 1140, 1160, 1178, 1191, 1225, 1232, 1254, 1272, 1277, 1284, 1294, 1324, 1346, 1355, 1361, 1364, 1376, 1377, 1395, 1408, 1418, 1442, 1456, 1470, 1496, 1502, 1505, 1520, 1533, 1538, 1678, 3005, 3031, 3041, 3069, 3079, 3094, 3107, 3129, 3131, 3144, 3149, 3161, 3162, 3246, 3486, 3593, 3720, 3813, 3842
Zero-point energy: 195.7 kcal/mol
Entropy at 298.15 K (vibrations below 60 cm^-1 counted as 60): 551.0 J/(mol K)
Rotational constants (GHz): 0.570, 0.361, 0.340